**Tautomers (calculated, gas phase, 298.15 K, ±1.9 kJ/mol)**

tautomer A,tautomer B,ΔH (A to B) (kJ/mol),ΔG (A to B) (kJ/mol),B at equilibrium (%)
C#CCC(=O)C[Si](C)(C)C,C#CCC(O)=C[Si](C)(C)C,47.5,46.9,<1
C#CC=C(O)C[Si](C)(C)C,C#CCC(O)=C[Si](C)(C)C,30.4,29.3,<1
C#CCCC(O)=Cc1ccc(OC)cc1,C#CCC=C(O)Cc1ccc(OC)cc1,13.2,12.2,<1
C#CCCC(=O)Cc1ccc(OC)cc1,C#CCC=C(O)Cc1ccc(OC)cc1,45.8,47.3,<1
C#CCC=C(O)CC(F)F,C#CCCC(O)=CC(F)F,4.1,4.3,15
C#CCCC(=O)CC(F)F,C#CCCC(O)=CC(F)F,41.8,45.0,<1